# Bond strengths (calculated, isolated molecules, 298.15 K, ±1.8 kJ/mol)

## OCBr

bond,radicals formed,bond dissociation enthalpy (kJ/mol)
C-O,[OH] + [CH2]Br,397
C-Br,[CH2]O + [Br],287
O-H,[O]CBr + [H],440
C-H,O[CH]Br + [H],402

## CCC1CC1COC

bond,radicals formed,bond dissociation enthalpy (kJ/mol)
C-C,[CH3] + [CH2]C1CC1COC,364
C-C,[CH2]C + COCC1[CH]C1,412
C-C,CCC1[CH]C1 + [CH2]OC,401
C-O,[CH2]C1CC1CC + C[O],347
C-O,CCC1CC1C[O] + [CH3],349
C-H,[CH2]CC1CC1COC + [H],425
C-H,C[CH]C1CC1COC + [H],406
C-H,CC[C]1CC1COC + [H],446
C-H,CCC1[CH]C1COC + [H],455
C-H,CCC1C[C]1COC + [H],450
C-H,CCC1CC1[CH]OC + [H],391
C-H,[CH2]OCC1CC1CC + [H],402

## C=CC=NB(O)O

bond,radicals formed,bond dissociation enthalpy (kJ/mol)
C-C,[CH]=C + [CH]=NB(O)O,418
B-N,C=CC=[N] + O[B]O,444
B-O,C=CC=N[B]O + [OH],540
C-H,[CH]=CC=NB(O)O + [H],468
C-H,C=[C]C=NB(O)O + [H],442
C-H,C=C[C]=NB(O)O + [H],384
O-H,C=CC=NB([O])O + [H],473